# Enthalpies of isomers of C4H9NO (computed, gas phase, 298.15 K, ±0.007 eV)

isomer	relative enthalpy (eV)
COC/C=C/N	0.049
COC/C=C\N	0.000